## Calculated conformers of O=S(=O)(c1ccc(/C=N\O)c2ccccc12)[C@H]1CCNC1 (gas phase, atoms numbered as in the SMILES, hydrogens last, ±0.4 kJ/mol)

| conformer | shape | relative energy (kJ/mol) |
| --- | --- | --- |
| 1 | O1-S2-C4-C5 -138°; C6-C7-C8-N9 -47°; C8-N9-O10-H25 -177°; O1-S2-C17-C18 70° | 0.00 |
| 2 | O1-S2-C4-C5 -6°; C6-C7-C8-N9 -44°; C8-N9-O10-H25 -177°; O1-S2-C17-C18 -60° | 0.10 |
| 3 | O1-S2-C4-C5 -138°; C6-C7-C8-N9 43°; C8-N9-O10-H25 177°; O1-S2-C17-C18 70° | 0.71 |
| 4 | O1-S2-C4-C5 137°; C6-C7-C8-N9 -43°; C8-N9-O10-H25 -176°; O1-S2-C17-C18 -176° | 0.85 |